Calculated electron affinities of radicals (gas phase, 298.15 K, machine-learned potential, ±2 kJ/mol)

radical: anion; electron affinity (kJ/mol)
C=CC(=O)[CH]N: C=CC(=O)[CH-]N; 125.4
C=CC(=O)C[NH]: C=CC(=O)C[NH-]; 143.1
CC(=O)[CH]CC(=O)C=O: CC(=O)[CH-]CC(=O)C=O; 242.1
[CH2]C(=O)CCC(=O)C=O: [CH2-]C(=O)CCC(=O)C=O; 252.2
CC(=O)C[CH]C(=O)C=O: CC(=O)C[CH-]C(=O)C=O; 265.1
[O]B(OCCCC1(C(CO)B(O)O)CCCCC1)C1NCCS1: [O-]B(OCCCC1(C(CO)B(O)O)CCCCC1)C1NCCS1; 359.2
[O]B(O)C(CO)C1(CCCOB(O)C2NCCS2)CCCCC1: [O-]B(O)C(CO)C1(CCCOB(O)C2NCCS2)CCCCC1; 371.4